Calculated bond lengths and angles (isolated molecules, atoms numbered as in the SMILES, hydrogens last)

CN[C@@H]1OCC[C@@H]1Oc1cnsc1

{"bond": "C1-N2", "length_angstrom": 1.459}
{"bond": "N2-C3", "length_angstrom": 1.422}
{"bond": "C3-O4", "length_angstrom": 1.441}
{"bond": "O4-C5", "length_angstrom": 1.426}
{"bond": "C5-C6", "length_angstrom": 1.521}
{"bond": "C6-C7", "length_angstrom": 1.516}
{"bond": "C7-O8", "length_angstrom": 1.430}
{"bond": "O8-C9", "length_angstrom": 1.359}
{"bond": "C9:C10", "length_angstrom": 1.420}
{"bond": "C10:N11", "length_angstrom": 1.316}
{"bond": "N11:S12", "length_angstrom": 1.645}
{"bond": "S12:C13", "length_angstrom": 1.702}
{"bond": "C7-C3", "length_angstrom": 1.532}
{"bond": "C13:C9", "length_angstrom": 1.371}

{"angle": "C1-N2-C3", "value_degrees": 113.3}
{"angle": "N2-C3-O4", "value_degrees": 113.6}
{"angle": "N2-C3-C7", "value_degrees": 113.0}
{"angle": "O4-C3-C7", "value_degrees": 105.6}
{"angle": "C3-O4-C5", "value_degrees": 110.1}
{"angle": "O4-C5-C6", "value_degrees": 105.0}
{"angle": "C5-C6-C7", "value_degrees": 101.3}
{"angle": "C6-C7-O8", "value_degrees": 107.2}
{"angle": "C6-C7-C3", "value_degrees": 102.3}
{"angle": "O8-C7-C3", "value_degrees": 111.4}
{"angle": "C7-O8-C9", "value_degrees": 117.0}
{"angle": "O8-C9-C10", "value_degrees": 120.1}
{"angle": "O8-C9-C13", "value_degrees": 129.1}
{"angle": "C10-C9-C13", "value_degrees": 110.8}

CN[C@@H]1OCC[C@H]1Oc1cnsc1

{"bond": "C1-N2", "length_angstrom": 1.461}
{"bond": "N2-C3", "length_angstrom": 1.428}
{"bond": "C3-O4", "length_angstrom": 1.434}
{"bond": "O4-C5", "length_angstrom": 1.421}
{"bond": "C5-C6", "length_angstrom": 1.520}
{"bond": "C6-C7", "length_angstrom": 1.517}
{"bond": "C7-O8", "length_angstrom": 1.425}
{"bond": "O8-C9", "length_angstrom": 1.356}
{"bond": "C9:C10", "length_angstrom": 1.421}
{"bond": "C10:N11", "length_angstrom": 1.315}
{"bond": "N11:S12", "length_angstrom": 1.646}
{"bond": "S12:C13", "length_angstrom": 1.704}
{"bond": "C7-C3", "length_angstrom": 1.545}
{"bond": "C13:C9", "length_angstrom": 1.372}

{"angle": "C1-N2-C3", "value_degrees": 113.1}
{"angle": "N2-C3-O4", "value_degrees": 111.9}
{"angle": "N2-C3-C7", "value_degrees": 112.7}
{"angle": "O4-C3-C7", "value_degrees": 106.0}
{"angle": "C3-O4-C5", "value_degrees": 108.2}
{"angle": "O4-C5-C6", "value_degrees": 103.8}
{"angle": "C5-C6-C7", "value_degrees": 101.7}
{"angle": "C6-C7-O8", "value_degrees": 107.2}
{"angle": "C6-C7-C3", "value_degrees": 104.0}
{"angle": "O8-C7-C3", "value_degrees": 111.4}
{"angle": "C7-O8-C9", "value_degrees": 115.4}
{"angle": "O8-C9-C10", "value_degrees": 120.0}
{"angle": "O8-C9-C13", "value_degrees": 129.0}
{"angle": "C10-C9-C13", "value_degrees": 110.9}

CSc1nnccc1C

{"bond": "C1-S2", "length_angstrom": 1.797}
{"bond": "S2-C3", "length_angstrom": 1.755}
{"bond": "C3:N4", "length_angstrom": 1.327}
{"bond": "N4:N5", "length_angstrom": 1.339}
{"bond": "N5:C6", "length_angstrom": 1.323}
{"bond": "C6:C7", "length_angstrom": 1.398}
{"bond": "C7:C8", "length_angstrom": 1.373}
{"bond": "C8-C9", "length_angstrom": 1.494}
{"bond": "C8:C3", "length_angstrom": 1.414}

{"angle": "C1-S2-C3", "value_degrees": 100.8}
{"angle": "S2-C3-N4", "value_degrees": 118.0}
{"angle": "S2-C3-C8", "value_degrees": 117.9}
{"angle": "N4-C3-C8", "value_degrees": 124.0}
{"angle": "C3-N4-N5", "value_degrees": 119.9}
{"angle": "N4-N5-C6", "value_degrees": 118.9}
{"angle": "N5-C6-C7", "value_degrees": 123.5}
{"angle": "C6-C7-C8", "value_degrees": 118.5}
{"angle": "C7-C8-C9", "value_degrees": 123.5}
{"angle": "C7-C8-C3", "value_degrees": 115.1}
{"angle": "C9-C8-C3", "value_degrees": 121.5}